Isomers, computed (isolated molecules, 298.15 K)

C12H17ClN4O4 (±0.9 kcal/mol)

isomer: enthalpy above the lowest of these (kcal/mol)
- NNc1cc([C@H](O)[C@H]2CCC[C@@](Cl)(C(=O)O)[C@H]2O)ncn1: 0.0
- COC(=O)N(C)N(C)[C@H](OC#Cc1nc(Cl)no1)C(C)C: 108.8

C9H15P (±0.2 kcal/mol)

- C=C(/C=C/C1CC1)P(C)C: 0.0
- C=C(/C=C\C1CC1)P(C)C: 1.0